# Reaction enthalpies from bond strengths (computed, gas phase, 298.15 K, bond dissociation enthalpies in kJ/mol, ±3 kJ/mol)

C=NOC(=O)Cc1ccc(C(F)(F)F)cc1 + ammonia, N -> NC(F)(F)F + C=NOC(=O)Cc1ccccc1: ΔH 3.4 kJ/mol
  broken: C-C in C=NOC(=O)Cc1ccc(C(F)(F)F)cc1 463.5, N-H in ammonia, N 448.6
  formed: C-N in NC(F)(F)F 436.3, C-H in C=NOC(=O)Cc1ccccc1 472.4

C=NOC(=O)Cc1ccc([N+](=O)[O-])cc1 + chlorine, ClCl -> hydrogen chloride, Cl + O=C(Cc1ccc([N+](=O)[O-])cc1)ON=CCl: ΔH -122.7 kJ/mol
  broken: H-C in C=NOC(=O)Cc1ccc([N+](=O)[O-])cc1 438.9, Cl-Cl in chlorine, ClCl 242.0
  formed: H-Cl in hydrogen chloride, Cl 431.1, C-Cl in O=C(Cc1ccc([N+](=O)[O-])cc1)ON=CCl 372.5

CC#CC=NOC(=O)CB(O)O + hydrogen fluoride, F -> OB(O)CF + CC#CC=NOC=O: ΔH 98.4 kJ/mol
  broken: C-C in CC#CC=NOC(=O)CB(O)O 386.2, F-H in hydrogen fluoride, F 570.3
  formed: C-F in OB(O)CF 445.4, C-H in CC#CC=NOC=O 412.7